# Computed deprotonation enthalpies of C#Cc1ccc(C#C)s1 (isolated molecules, 298.15 K, ±0.5 kcal/mol)

ion formed: atom, deprotonation enthalpy (kcal/mol)
[C-]#Cc1ccc(C#C)s1: C, 363.3